## Calculated vibrations of C=C[C@@H](CC(=O)O)C[C@H](C=C)Cc1ccccc1, C16H20O2 (isolated molecules, harmonic)

Frequencies (harmonic, cm-1): 15, 22, 36, 43, 56, 61, 74, 81, 96, 143, 174, 226, 250, 280, 294, 324, 341, 346, 377, 411, 459, 472, 516, 527, 548, 599, 629, 642, 662, 690, 705, 711, 757, 814, 842, 858, 868, 881, 901, 928, 935, 940, 948, 969, 986, 1002, 1018, 1019, 1024, 1032, 1050, 1076, 1078, 1106, 1124, 1133, 1140, 1169, 1172, 1198, 1219, 1226, 1241, 1262, 1285, 1303, 1315, 1322, 1330, 1335, 1343, 1355, 1363, 1375, 1396, 1423, 1463, 1464, 1467, 1486, 1487, 1490, 1533, 1632, 1654, 1692, 1693, 1815, 3013, 3031, 3041, 3046, 3063, 3074, 3089, 3095, 3122, 3125, 3140, 3142, 3159, 3171, 3183, 3193, 3205, 3232, 3233, 3767
Zero-point energy: 202.8 kcal/mol
Entropy at 298.15 K (vibrations below 60 cm^-1 counted as 60): 589.8 J/(mol K)
Rotational constants (GHz): 0.760, 0.194, 0.184